Bond strengths of CN(CS)C(=O)CCl (computed, gas phase, 298.15 K, from a machine-learned potential, ±0.5 kcal/mol):

bond  radicals formed                             bond dissociation enthalpy (kcal/mol)
C-N   methyl radical, [CH3] + O=C(CCl)[N]CS       90.2
C-N   C[N]C(=O)CCl + [CH2]S                       85.0
C-S   [CH2]N(C)C(=O)CCl + sulfanyl radical, [SH]  68.7
C-N   C[N]CS + O=[C]CCl                           91.4
C-C   CN([C]=O)CS + [CH2]Cl                       82.1
C-Cl  [CH2]C(=O)N(C)CS + chlorine atom, [Cl]      78.0
C-H   [CH2]N(CS)C(=O)CCl + hydrogen atom, [H]     94.0
C-H   CN([CH]S)C(=O)CCl + hydrogen atom, [H]      93.4
S-H   CN(C[S])C(=O)CCl + hydrogen atom, [H]       88.5
C-H   CN(CS)C(=O)[CH]Cl + hydrogen atom, [H]      93.5